## Acidities of CCC=CB(O)O (computed, isolated molecules, 298.15 K, ±1.8 kJ/mol)

ion formed: atom, deprotonation enthalpy (kJ/mol)
CCC=CB([O-])O: O, 1499